## Calculated electron affinities of radicals (gas phase, 298.15 K, machine-learned potential, ±2 kJ/mol)

radical: anion; electron affinity (kJ/mol)
COC1C[N]CCO1: COC1C[N-]CCO1; 97.6
CON1CCOC([O])C1: CON1CCOC([O-])C1; 233.1
CSC1CN([NH])CCO1: CSC1CN([NH-])CCO1; 42.3
CSC1C[N]CCO1: CSC1C[N-]CCO1; 110.9
CSN1CCOC([O])C1: CSN1CCOC([O-])C1; 243.1